Enthalpies of homolysis of CC(=O)OC=CCBr (calculated, isolated molecules, 298.15 K, ±0.5 kcal/mol):

bond: radicals formed | enthalpy of homolysis (kcal/mol)
C-C: methyl radical ([CH3]) + O=[C]OC=CCBr | 95.3
C-O: acetyl radical (C[C]=O) + [O]C=CCBr | 73.8
C-O: CC([O])=O + [CH]=CCBr | 100.9
C-C: [CH]=COC(C)=O + [CH2]Br | 103.4
C-Br: [CH2]C=COC(C)=O + bromine atom ([Br]) | 55.1
C-H: [CH2]C(=O)OC=CCBr + hydrogen atom ([H]) | 98.3
C-H: CC(=O)O[C]=CCBr + hydrogen atom ([H]) | 113.4
C-H: CC(=O)OC=[C]CBr + hydrogen atom ([H]) | 111.0
C-H: CC(=O)OC=C[CH]Br + hydrogen atom ([H]) | 85.6